A relaxed molecule, calculated positions (Å). Atoms in the order of the SMILES, hydrogens last

## C=CCC(=O)c1ccc(C(F)(F)F)cc1

24
C=CCC(=O)c1ccc(C(F)(F)F)cc1
C -1.440 -2.802 -3.603
C -1.428 -1.536 -3.195
C -1.228 -1.132 -1.770
C -0.129 -0.099 -1.602
O 0.453 0.369 -2.557
C 0.218 0.343 -0.212
C 1.258 1.262 -0.056
C 1.620 1.703 1.206
C 0.939 1.224 2.323
C 1.305 1.734 3.686
F 0.648 2.865 3.979
F 1.008 0.852 4.646
F 2.610 2.007 3.781
C -0.099 0.312 2.182
C -0.457 -0.128 0.912
H -1.596 -3.055 -4.641
H -1.289 -3.619 -2.909
H -1.563 -0.734 -3.910
H -2.146 -0.695 -1.361
H -1.000 -2.001 -1.153
H 1.771 1.615 -0.939
H 2.429 2.408 1.328
H -0.619 -0.055 3.053
H -1.263 -0.839 0.812